# Bond lengths and angles of O=C(C[C@@H]1CCCNC1)c1cccc2ccccc12 (computed, isolated molecules, atoms numbered as in the SMILES, hydrogens last)

bond     length (Å)
O1=C2    1.215
C2-C3    1.522
C3-C4    1.521
C4-C5    1.527
C5-C6    1.525
C6-C7    1.520
C7-N8    1.458
N8-C9    1.456
C2-C10   1.497
C10:C11  1.379
C11:C12  1.408
C12:C13  1.368
C13:C14  1.416
C14:C15  1.417
C15:C16  1.369
C16:C17  1.410
C17:C18  1.372
C18:C19  1.420
C9-C4    1.523
C19:C10  1.435
C19:C14  1.423

angle       value (degrees)
O1-C2-C3    120.2
O1-C2-C10   121.9
C3-C2-C10   117.9
C2-C3-C4    113.0
C3-C4-C5    111.5
C3-C4-C9    110.4
C5-C4-C9    109.4
C4-C5-C6    111.0
C5-C6-C7    110.4
C6-C7-N8    109.2
C7-N8-C9    111.5
N8-C9-C4    109.9
C2-C10-C11  118.1
C2-C10-C19  122.3